**Conformers (computed, isolated molecules, atoms numbered as in the SMILES, hydrogens last, machine-learned potential, ±0.004 eV)**

O=CC[C@@H](CO)C(=O)O

conformer: shape | energy above the lowest (eV)
1: O1-C2-C3-C4 5°; C2-C3-C4-C5 76°; C3-C4-C5-O6 59°; C4-C5-O6-H16 68°; C3-C4-C7-O8 -115°; hydrogen bond O6-H···O8 2.16 Å | 0.000
2: O1-C2-C3-C4 4°; C2-C3-C4-C5 -179°; C3-C4-C5-O6 54°; C4-C5-O6-H16 50°; C3-C4-C7-O8 -46°; hydrogen bond O6-H···O8 2.23 Å | 0.044
3: O1-C2-C3-C4 -64°; C2-C3-C4-C5 -69°; C3-C4-C5-O6 56°; C4-C5-O6-H16 68°; C3-C4-C7-O8 -116°; hydrogen bond O6-H···O8 2.22 Å | 0.071
4: O1-C2-C3-C4 -2°; C2-C3-C4-C5 -67°; C3-C4-C5-O6 -55°; C4-C5-O6-H16 -180°; C3-C4-C7-O8 32° | 0.106
5: O1-C2-C3-C4 4°; C2-C3-C4-C5 77°; C3-C4-C5-O6 -164°; C4-C5-O6-H16 -56°; C3-C4-C7-O8 3° | 0.116

CS[C@@H]1C=CCC[C@@H]1CCl

1: C1-S2-C3-C4 55°; C7-C8-C9-Cl10 68° | 0.000
2: C1-S2-C3-C4 -173°; C7-C8-C9-Cl10 58° | 0.013
3: C1-S2-C3-C4 -83°; C7-C8-C9-Cl10 178° | 0.014
4: C1-S2-C3-C4 -75°; C7-C8-C9-Cl10 59° | 0.040
5: C1-S2-C3-C4 44°; C7-C8-C9-Cl10 56° | 0.063

C[C@@H]1CCC[C@@]2(N)[C@@H]([Si](C)(C)C)CCN[C@@]12OC(=O)c1nnon1

1: C5-C6-N7-H35 178°; C6-C8-Si9-C10 -38°; N15-C16-O17-C18 52°; C16-O17-C18-O19 4°; O17-C18-C20-N21 -178°; C1 on C2 axial; N7 on C6 axial; C8 on C6 equatorial; N15 on C16 axial; O17 on C16 equatorial; C5 on C6 axial; N7 on C6 equatorial; Si9 on C8 equatorial; O17 on C16 axial; C2 on C16 equatorial | 0.000
2: C5-C6-N7-H35 -55°; C6-C8-Si9-C10 -159°; N15-C16-O17-C18 52°; C16-O17-C18-O19 4°; O17-C18-C20-N21 179°; C1 on C2 axial; N7 on C6 axial; C8 on C6 equatorial; N15 on C16 axial; O17 on C16 equatorial; C5 on C6 axial; N7 on C6 equatorial; Si9 on C8 equatorial; O17 on C16 axial; C2 on C16 equatorial | 0.046
3: C5-C6-N7-H35 73°; C6-C8-Si9-C10 84°; N15-C16-O17-C18 52°; C16-O17-C18-O19 8°; O17-C18-C20-N21 -170°; C1 on C2 axial; N7 on C6 axial; C8 on C6 equatorial; N15 on C16 axial; O17 on C16 equatorial; C5 on C6 axial; N7 on C6 equatorial; Si9 on C8 equatorial; O17 on C16 axial; C2 on C16 equatorial | 0.191
4: C5-C6-N7-H35 67°; C6-C8-Si9-C10 78°; N15-C16-O17-C18 52°; C16-O17-C18-O19 1°; O17-C18-C20-N21 -4°; hydrogen bond N15-H···O19 2.29 Å | 0.316
5: C5-C6-N7-H35 -171°; C6-C8-Si9-C10 -164°; N15-C16-O17-C18 51°; C16-O17-C18-O19 4°; O17-C18-C20-N21 179°; hydrogen bond N15-H···O19 2.27 Å | 0.325

C[C@@H]1CCC[C@@]2(N)[C@@H]([Si](C)(C)C)CCN[C@]12OC(=O)c1nnon1

1: C5-C6-N7-H35 -170°; C6-C8-Si9-C10 96°; N15-C16-O17-C18 -53°; C16-O17-C18-O19 9°; O17-C18-C20-N21 18°; C1 on C2 axial; N7 on C6 axial; C8 on C6 equatorial; N15 on C16 equatorial; O17 on C16 axial; C5 on C6 equatorial; N7 on C6 axial; Si9 on C8 axial; O17 on C16 axial; C2 on C16 equatorial; hydrogen bond N15-H···O19 2.30 Å | 0.000
2: C5-C6-N7-H35 -38°; C6-C8-Si9-C10 -149°; N15-C16-O17-C18 -52°; C16-O17-C18-O19 7°; O17-C18-C20-N21 -162°; C1 on C2 axial; N7 on C6 axial; C8 on C6 equatorial; N15 on C16 equatorial; O17 on C16 axial; C5 on C6 equatorial; N7 on C6 axial; Si9 on C8 axial; O17 on C16 axial; C2 on C16 equatorial; hydrogen bond N15-H···O19 2.29 Å | 0.022
3: C5-C6-N7-H35 -41°; C6-C8-Si9-C10 -60°; N15-C16-O17-C18 -52°; C16-O17-C18-O19 13°; O17-C18-C20-N21 28°; C1 on C2 axial; N7 on C6 axial; C8 on C6 equatorial; N15 on C16 equatorial; O17 on C16 axial; C5 on C6 equatorial; N7 on C6 axial; Si9 on C8 axial; O17 on C16 axial; C2 on C16 equatorial; hydrogen bond N15-H···O19 2.26 Å | 0.109
4: C5-C6-N7-H35 58°; C6-C8-Si9-C10 -149°; N15-C16-O17-C18 -51°; C16-O17-C18-O19 6°; O17-C18-C20-N21 22°; C1 on C2 axial; N7 on C6 axial; C8 on C6 equatorial; N15 on C16 equatorial; O17 on C16 axial; C5 on C6 equatorial; N7 on C6 axial; Si9 on C8 axial; O17 on C16 axial; C2 on C16 equatorial; hydrogen bond N15-H···O19 2.27 Å | 0.170
5: C5-C6-N7-H35 -179°; C6-C8-Si9-C10 -74°; N15-C16-O17-C18 -53°; C16-O17-C18-O19 10°; O17-C18-C20-N21 -156°; hydrogen bond N15-H···O19 2.25 Å | 0.256

C[C@@H]1CCC[C@@]2(N)[C@H]([Si](C)(C)C)CCN[C@@]12OC(=O)c1nnon1

1: C5-C6-N7-H35 -168°; C6-C8-Si9-C10 171°; N15-C16-O17-C18 50°; C16-O17-C18-O19 10°; O17-C18-C20-N21 -176° | 0.000
2: C5-C6-N7-H35 -168°; C6-C8-Si9-C10 55°; N15-C16-O17-C18 50°; C16-O17-C18-O19 10°; O17-C18-C20-N21 9° | 0.012
3: C5-C6-N7-H35 177°; C6-C8-Si9-C10 55°; N15-C16-O17-C18 51°; C16-O17-C18-O19 8°; O17-C18-C20-N21 8° | 0.029
4: C5-C6-N7-H35 -177°; C6-C8-Si9-C10 -80°; N15-C16-O17-C18 49°; C16-O17-C18-O19 9°; O17-C18-C20-N21 -176° | 0.103
5: C5-C6-N7-H35 -59°; C6-C8-Si9-C10 -50°; N15-C16-O17-C18 27°; C16-O17-C18-O19 12°; O17-C18-C20-N21 -173°; hydrogen bond N15-H···O19 2.17 Å | 0.124

C[C@@H]1CCC[C@@]2(N)[C@H]([Si](C)(C)C)CCN[C@]12OC(=O)c1nnon1

1: C5-C6-N7-H35 -166°; C6-C8-Si9-C10 78°; N15-C16-O17-C18 -48°; C16-O17-C18-O19 -4°; O17-C18-C20-N21 -5°; C1 on C2 axial; N7 on C6 axial; C8 on C6 equatorial; N15 on C16 equatorial; O17 on C16 axial; C5 on C6 equatorial; N7 on C6 axial; Si9 on C8 equatorial; O17 on C16 axial; C2 on C16 equatorial | 0.000
2: C5-C6-N7-H35 66°; C6-C8-Si9-C10 -168°; N15-C16-O17-C18 -50°; C16-O17-C18-O19 -4°; O17-C18-C20-N21 -1° | 0.163
3: C5-C6-N7-H35 66°; C6-C8-Si9-C10 -173°; N15-C16-O17-C18 -50°; C16-O17-C18-O19 -5°; O17-C18-C20-N21 -5° | 0.164
4: C5-C6-N7-H35 -42°; C6-C8-Si9-C10 164°; N15-C16-O17-C18 -47°; C16-O17-C18-O19 -3°; O17-C18-C20-N21 -179°; hydrogen bond N15-H···O19 2.23 Å | 0.198